Geometry, calculated (isolated molecules, Å, at the energy minimum):

17
C5H4N6O2
H 0.735 0.006 1.506
C -0.116 -0.301 0.899
H 1.510 0.092 -3.276
O -0.631 0.518 -1.307
N -2.877 0.966 2.791
N -3.314 1.260 1.615
N -1.657 0.369 2.723
C 0.163 -0.003 -0.550
N -2.372 0.846 0.752
C 1.486 -0.412 -1.071
C -1.360 0.306 1.445
C 1.984 -0.305 -2.397
N 2.405 -0.959 -0.321
H -0.160 -1.389 0.999
H -2.443 0.991 -0.241
N 3.190 -0.788 -2.427
O 3.456 -1.196 -1.140
SMILES: O=C(Cc1nnn[nH]1)c1cnon1

27
C10H10N4O3
H 1.805 2.329 0.685
O -1.716 -1.955 -0.630
C 1.282 -0.627 0.437
O -0.298 -0.744 2.025
C 0.360 -1.939 1.986
C 0.287 0.038 1.071
N 1.502 1.295 -1.084
O -1.893 2.654 -0.244
H -0.265 1.974 1.766
H 1.996 -2.741 0.805
C -0.148 1.431 0.824
H 0.766 1.113 -1.755
H 2.154 -0.626 -1.522
N -0.964 -2.585 -1.662
N -1.022 -0.441 -2.045
C -1.495 1.574 0.115
H 0.015 -2.684 2.677
H -3.290 0.644 -0.548
H -2.562 -0.132 0.880
C 0.984 2.106 0.003
N -0.590 -1.686 -2.442
C -1.682 -0.672 -0.950
H 3.102 0.202 -0.300
H 0.610 3.045 -0.399
C -2.357 0.328 -0.086
C 2.082 0.026 -0.652
C 1.335 -1.926 1.044
SMILES: O=C(Cc1nnno1)[C@@H]1CNCc2ccoc21

26
C12H8N4O2
H -3.127 1.406 0.381
H -1.220 0.977 1.855
C -0.254 -0.966 -0.785
O 2.265 2.024 1.121
C -0.539 -2.009 -3.312
C 1.344 1.797 2.044
C 0.759 -1.811 -1.303
C -0.216 -0.345 0.506
N -1.496 -1.223 -2.880
N 1.243 3.856 1.602
H 2.071 0.095 3.068
C -2.339 0.750 0.044
O 1.558 -1.623 1.451
C 0.883 -0.617 1.471
H -0.667 -2.419 -4.306
C -1.239 0.499 0.887
H 0.352 0.442 3.292
H -3.224 0.332 -1.867
C 0.614 -2.326 -2.563
H 1.624 -2.047 -0.706
C -2.399 0.163 -1.190
N 0.686 2.863 2.381
N 2.149 3.425 0.864
C 1.163 0.422 2.566
H 1.369 -2.970 -2.990
C -1.361 -0.696 -1.630
SMILES: O=C(Cc1nnno1)c1cccc2ncccc12

32
C11H15N3O2S
H -2.191 0.265 -0.230
H -2.069 -0.079 2.950
C 2.768 2.129 0.752
C -1.157 -0.042 -0.046
H -2.914 -1.983 -0.869
H 0.785 2.427 0.079
N 4.673 3.040 0.110
N 3.327 3.188 0.217
C -1.193 -1.520 0.301
H -0.470 -0.863 2.934
C -0.979 -0.624 -2.439
H -1.901 -3.381 -0.508
C -0.743 0.567 1.317
O 1.499 -0.185 1.695
N 5.136 1.928 0.540
H -0.115 -2.541 -1.982
C -1.286 -0.485 2.315
H -0.333 1.255 -1.587
C 0.756 0.719 1.374
C -0.348 0.199 -1.310
O -1.852 -1.550 1.553
C 1.296 2.073 0.975
H -1.971 -0.217 -2.654
H -0.390 -0.517 -3.350
H -1.201 1.546 1.459
H -0.161 -1.881 0.420
H 0.690 -0.116 -1.162
S 3.921 0.938 1.124
H 1.024 2.777 1.767
H -1.608 -2.636 -2.894
C -1.880 -2.324 -0.771
C -1.114 -2.105 -2.080
SMILES: O=C(Cc1nnns1)[C@@H]1CO[C@H]2CCCC[C@@H]21

32
C11H15N3O2S
C 2.047 -0.392 0.929
N -0.237 0.041 -4.887
H 2.556 -1.267 0.522
C -1.187 -0.958 2.477
H -1.743 2.445 2.734
H -0.441 0.588 3.772
H 1.530 1.299 -0.387
C -0.216 0.311 0.465
C -1.603 1.498 2.212
S 0.552 -2.189 -4.087
H -0.585 2.429 0.535
H -2.527 1.299 1.660
C 0.789 0.296 -2.689
C -1.349 0.370 3.206
O 1.158 -0.784 1.969
H -0.177 -1.821 0.787
C -0.436 1.609 1.240
N -0.184 -2.075 -5.585
O 1.317 -1.699 -1.504
H 1.683 0.867 -2.955
H -2.168 0.299 3.922
N -0.534 -0.874 -5.847
H -2.136 -1.232 2.007
C -0.135 -0.905 1.389
C 1.198 0.283 -0.166
C 1.134 -0.502 -1.450
H -1.007 0.181 -0.280
H 0.021 1.036 -2.463
H 0.471 1.835 1.808
H -0.929 -1.759 3.170
C 0.358 -0.517 -3.861
H 2.780 0.289 1.357
SMILES: O=C(Cc1nnns1)[C@@H]1CO[C@H]2CCCC[C@H]21

22
C8H4F3N3O2S2
N 3.805 -2.968 2.383
O -1.331 0.825 0.388
F -2.305 2.827 0.489
N 3.007 -2.573 3.301
H -2.553 2.042 -1.906
C -2.421 1.534 0.776
F -3.536 1.091 0.202
C 0.954 -0.806 0.909
S 3.337 -2.412 0.879
C 2.006 -1.624 1.580
C 0.141 0.111 -1.338
H 0.935 0.189 1.357
C -1.660 1.450 -2.005
C -1.024 1.215 -3.194
H -0.026 -1.235 1.125
O 2.048 -1.208 -1.171
H -1.320 1.580 -4.163
N 1.970 -1.806 2.877
S 0.362 0.244 -3.038
C 1.121 -0.676 -0.585
C -0.980 0.809 -0.943
F -2.528 1.393 2.078
SMILES: O=C(Cc1nnns1)c1sccc1OC(F)(F)F